## Electron affinities of radicals (calculated, isolated molecules, 298.15 K, from a machine-learned potential, ±2 kJ/mol)

radical,anion,electron affinity (kJ/mol)
NC1C[C](C(=O)O)C(=O)O1,NC1C[C-](C(=O)O)C(=O)O1,298
NC1CC(C([O])=O)C(=O)O1,NC1CC(C(=O)[O-])C(=O)O1,385